Geometry (calculated, gas phase, Å, at the energy minimum)

31
C9H20SSi
C 0.7750 0.1399 -0.0825
C 1.1507 1.6382 -0.0041
H -1.0651 1.2596 2.3984
H -2.0674 0.0772 1.5564
Si 0.3194 -0.6384 1.5647
H 1.6358 -0.4124 -0.4753
C -0.6844 1.5102 -1.5077
C -1.3443 -1.1300 -3.4316
H -1.4175 1.9153 -0.8039
H -1.7277 -0.1682 -3.7654
H 2.2192 1.7798 0.1517
H -1.0983 1.6025 -2.5108
H 2.6389 -0.8771 2.4098
H 0.5515 3.3110 -1.3018
H -0.3326 -2.9362 2.2384
H -1.5021 -0.2504 3.1906
H 1.4881 -0.8285 3.7440
H 1.3243 1.9549 -2.1327
H 1.9430 0.6612 2.9187
H 0.6340 2.1290 0.8262
S 0.1969 -0.9445 -2.5206
C -0.3791 0.0552 -1.1237
H -1.1299 -1.7423 -4.3043
C -0.0124 -2.4588 1.3110
H -1.2693 -0.4435 -0.7317
H -0.7926 -2.6178 0.5647
H 0.8837 -2.9725 0.9599
C 0.6473 2.2262 -1.3205
H -2.0929 -1.6336 -2.8218
C -1.2195 0.1922 2.2338
C 1.7272 -0.3981 2.7702
SMILES: CS[C@@H]1CCC[C@H]1[Si](C)(C)C

40
C12H20BF3O3S
H -0.4615 -2.1952 0.5508
H -3.1030 -1.5443 1.4409
C 1.9272 -1.8260 -0.3594
H 1.5019 -1.7220 1.7501
H -0.4539 -1.0495 -2.7770
H 3.0138 -1.7414 -0.3160
O -1.7854 3.5556 1.4123
H 0.5202 1.2273 -0.6916
F 0.1783 1.1973 -3.1155
C -1.1484 -0.6299 1.7600
O 0.3034 3.3841 0.3198
H -0.4379 -2.3942 -1.6607
F -0.9689 2.8092 -2.2833
H -3.1170 0.2037 1.3035
C -2.5346 -0.6870 1.0814
C -0.5271 0.9721 -0.8575
H -2.9204 -0.1522 -1.0188
H 4.0556 0.9083 2.2459
C 1.4108 -1.2952 -1.6948
C -0.8272 1.4822 -2.2781
H -2.6254 3.1048 1.5039
H 3.3617 -0.6198 2.8155
H 1.6916 -2.8932 -0.2876
S 1.9795 0.5122 1.1999
H -0.8921 0.3810 2.0677
C 1.2887 -1.1348 0.8525
H -2.4869 -1.8338 -0.7749
C 3.5394 0.0017 1.9396
H 4.1632 -0.5321 1.2263
C -0.7758 -0.5437 -0.6654
H 0.4679 4.2006 0.7923
H 1.8469 -1.8817 -2.5046
H -1.0912 -1.2670 2.6429
B -0.9351 2.8898 0.5775
F -1.9430 0.9733 -2.8130
C -0.2230 -1.1268 0.6601
O -1.3517 1.7074 0.0249
C -0.1176 -1.3560 -1.7886
C -2.2805 -0.8144 -0.4445
H 1.7577 -0.2706 -1.8364
SMILES: CS[C@@H]1CCC[C@@]2([C@H](OB(O)O)C(F)(F)F)CCC[C@H]12

54
C19H30N2OS2
H -5.3161 4.3805 -3.9671
C 0.4301 0.2646 3.5126
S -1.2568 -1.1025 0.9138
H 1.0816 -1.4786 0.5360
H 0.6661 -0.6108 -1.7348
C 2.4723 -0.1422 2.4294
C -4.9650 3.3650 -4.1339
N 5.8521 -0.7741 2.6003
C 1.0291 0.0319 2.0894
C -1.0410 -0.0335 -3.0001
C 2.6593 -0.2954 3.7405
S -3.8441 2.9751 -2.7804
H 6.1200 -1.9812 0.8811
N 3.6623 -0.3581 1.7351
C -3.1611 1.3908 -3.3649
H 1.1697 -1.2692 4.9386
C -2.0025 1.0288 -2.4347
H 0.8445 0.8975 1.4515
C -0.4163 -0.7232 -1.7651
C 0.4793 -1.2216 1.4077
H 7.4220 -0.8281 1.2521
H -1.5838 -0.7604 -3.6042
H -5.0601 0.6107 -4.0320
H -3.8029 -0.9730 -0.2358
C 1.4386 -0.2730 4.5801
O 3.9797 -0.6141 3.9652
H -2.8266 1.2411 -0.4243
H -5.8231 2.6975 -4.1559
H -3.7769 -0.5726 -3.9575
C -4.6651 -0.1597 -2.0458
H 0.3008 1.3339 3.6695
H -3.0327 -1.5166 -1.7106
H -0.4936 0.8204 -0.2522
H 5.8774 -0.2544 0.5874
H 7.5795 -1.4036 3.5508
H -0.2927 0.4227 -3.6463
H 0.5337 -2.0657 2.0979
C -4.2115 0.2827 -3.4308
H -0.6322 -1.7910 -1.7578
C 6.5075 -1.5726 3.6207
H -5.1476 0.6784 -1.5377
H 1.4914 0.3873 5.4446
H -1.4250 1.9388 -2.2475
C -1.0810 -0.0518 -0.5477
H 6.3116 -2.6427 3.4915
H 6.1686 -1.2686 4.6051
C -2.4272 0.4581 -1.0722
C 6.3441 -0.9750 1.2502
C 4.5028 -0.6037 2.7004
H -5.4074 -0.9537 -2.1373
H -0.5506 -0.1995 3.6019
H -4.4406 3.3257 -5.0874
C -3.4767 -0.6430 -1.2232
H -2.7633 1.5817 -4.3659
SMILES: CS[C@@H]1CCC[C@@H]2[C@H]1CC[C@@H]2SC[C@H]1CCc2oc(N(C)C)nc21